## Reaction enthalpies from bond strengths (calculated, isolated molecules, 298.15 K, bond dissociation enthalpies in kcal/mol, ±0.4 kcal/mol)

CCCN=C=N + Br -> CCBr + CN=C=N
Broken: C-C in CCCN=C=N 82.6, Br-H in Br 87.2
Formed: C-Br in CCBr 70.9, C-H in CN=C=N 93.3
ΔH = 169.8 - 164.2 = 5.6 kcal/mol